## Calculated conformers of C[S@](=O)[C@@H]1CN1c1ccc(C(F)(F)F)cc1 (isolated molecules, atoms numbered as in the SMILES, hydrogens last, machine-learned potential, ±0.1 kcal/mol)

conformer,shape,ΔE (kcal/mol)
1,C1-S2-C4-C5 126°; C5-N6-C7-C8 -55°; C9-C10-C11-F12 -96°,0.00
2,C1-S2-C4-C5 128°; C5-N6-C7-C8 127°; C9-C10-C11-F12 -63°,0.01
3,C1-S2-C4-C5 -90°; C5-N6-C7-C8 49°; C9-C10-C11-F12 126°,1.37
4,C1-S2-C4-C5 -90°; C5-N6-C7-C8 -136°; C9-C10-C11-F12 147°,1.38
5,C1-S2-C4-C5 126°; C5-N6-C7-C8 -157°; C9-C10-C11-F12 178°,3.10